**Effects of one substituent (calculated, gas phase, 298.15 K, ±0.02 eV)**

Bond dissociation enthalpy

| substituent | molecule | product | bond dissociation enthalpy (eV) |
| --- | --- | --- | --- |
| dimethylamino | CN(C)CC#CCC=O | [C]#CCN(C)C + [CH2]C=O | 5.010 |
| amino | NCC#CCC=O | [C]#CCN + [CH2]C=O | 5.021 |
| methoxy | COCC#CCC=O | [C]#CCOC + [CH2]C=O | 5.037 |
| ethyl | CCCC#CCC=O | [C]#CCCC + [CH2]C=O | 5.038 |
| phenyl | O=CCC#CCc1ccccc1 | [CH2]C=O + [C]#CCc1ccccc1 | 5.040 |
| tert-butyl | CC(C)(C)CC#CCC=O | [C]#CCC(C)(C)C + [CH2]C=O | 5.041 |
| cyclopropyl | O=CCC#CCC1CC1 | [CH2]C=O + [C]#CCC1CC1 | 5.043 |
| hydroxy | O=CCC#CCO | [CH2]C=O + [C]#CCO | 5.048 |
| methylthio | CSCC#CCC=O | [C]#CCSC + [CH2]C=O | 5.049 |
| acetyl | CC(=O)CC#CCC=O | [C]#CCC(C)=O + [CH2]C=O | 5.057 |
| formyl | O=CCC#CCC=O | [CH2]C=O + [C]#CCC=O | 5.058 |
| ethynyl | C#CCC#CCC=O | [C]#CCC#C + [CH2]C=O | 5.064 |
| fluoro | O=CCC#CCF | [CH2]C=O + [C]#CCF | 5.078 |
| acetoxy | CC(=O)OCC#CCC=O | [C]#CCOC(C)=O + [CH2]C=O | 5.080 |
| hydroxymethyl | O=CCC#CCCO | [CH2]C=O + [C]#CCCO | 5.085 |
| cyano | N#CCC#CCC=O | [C]#CCC#N + [CH2]C=O | 5.088 |
| methoxycarbonyl | COC(=O)CC#CCC=O | [C]#CCC(=O)OC + [CH2]C=O | 5.088 |
| carboxy | O=CCC#CCC(=O)O | [CH2]C=O + [C]#CCC(=O)O | 5.105 |
| methylsulfonyl | CS(=O)(=O)CC#CCC=O | [C]#CCS(C)(=O)=O + [CH2]C=O | 5.152 |
| carbamoyl | NC(=O)CC#CCC=O | [C]#CCC(N)=O + [CH2]C=O | 5.164 |

Loss of water

| substituent | molecule | product | reaction enthalpy (eV) |
| --- | --- | --- | --- |
| 2-furyl | CP(C)CC(N)(O)c1ccco1 | CP(C)C=C(N)c1ccco1 + O | 0.287 |
| isopropenyl | C=C(C)C(N)(O)CP(C)C | C=C(C)C(N)=CP(C)C + O | 0.298 |
| 4-cyanophenyl | CP(C)CC(N)(O)c1ccc(C#N)cc1 | CP(C)C=C(N)c1ccc(C#N)cc1 + O | 0.352 |
| H | CP(C)CC(N)O | CP(C)C=CN + O | 0.397 |
| hydroxy | CP(C)CC(N)(O)O | CP(C)C=C(N)O + O | 0.479 |
| nitro | CP(C)CC(N)(O)[N+](=O)[O-] | CP(C)C=C(N)[N+](=O)[O-] + O | 0.655 |

Proton affinity

| substituent | molecule | product | proton affinity (eV) |
| --- | --- | --- | --- |
| cyano | C#CCC(O)CC#N | C#CCC([OH2+])CC#N | 7.965 |
| trifluoromethyl | C#CCC(O)CC(F)(F)F | C#CCC([OH2+])CC(F)(F)F | 8.140 |
| fluoro | C#CCC(O)CF | C#CCC([OH2+])CF | 8.161 |
| chloro | C#CCC(O)CCl | C#CCC([OH2+])CCl | 8.221 |
| bromo | C#CCC(O)CBr | C#CCC([OH2+])CBr | 8.257 |
| nitro | C#CCC(O)C[N+](=O)[O-] | C#CCC([OH2+])C[N+](=O)[O-] | 8.269 |
| nitrosooxy | C#CCC(O)CON=O | C#CCC([OH2+])CON=O | 8.372 |
| ethyl | C#CCC(O)CCC | C#CCC([OH2+])CCC | 8.391 |
| azido | C#CCC(O)CN=[N+]=[N-] | C#CCC([OH2+])CN=[N+]=[N-] | 8.398 |
| ethynyl | C#CCC(O)CC#C | C#CCC([OH2+])CC#C | 8.425 |
| mercapto | C#CCC(O)CS | C#CCC([OH2+])CS | 8.426 |
| isopropyl | C#CCC(O)CC(C)C | C#CCC([OH2+])CC(C)C | 8.445 |
| tert-butyl | C#CCC(O)CC(C)(C)C | C#CCC([OH2+])CC(C)(C)C | 8.572 |
| methylthio | C#CCC(O)CSC | C#CCC([OH2+])CSC | 8.606 |
| cyclopropyl | C#CCC(O)CC1CC1 | C#CCC([OH2+])CC1CC1 | 8.626 |
| methoxy | C#CCC(O)COC | C#CCC([OH2+])COC | 8.646 |
| phenyl | C#CCC(O)Cc1ccccc1 | C#CCC([OH2+])Cc1ccccc1 | 8.653 |
| benzyl | C#CCC(O)CCc1ccccc1 | C#CCC([OH2+])CCc1ccccc1 | 8.656 |
| formyl | C#CCC(O)CC=O | C#CCC([OH2+])CC=O | 8.699 |
| hydroxymethyl | C#CCC(O)CCO | C#CCC([OH2+])CCO | 9.007 |